## Calculated heats of reaction (gas phase, 298.15 K, machine-learned potential, ±0.7 kcal/mol)

reaction: type | heat of reaction (kcal/mol) | Gibbs energy of reaction (kcal/mol)
CCCC(CCC=O)C(C)=O + [H][H] (hydrogen) → CCCC(CCCO)C(C)=O: hydrogenation of the C=O bond | -16.2 | -8.2
CCCC(CCC=O)C(C)=O + CN (methylamine) → CCCC(CCC=NC)C(C)=O + O (water): imine formation with methylamine | -4.5 | -2.6
CCCC(CCC=O)C(C)=O + CN (methylamine) → CCCC(CCC=O)C(C)=NC + O (water): imine formation with methylamine | -2.4 | -1.0
CCCC(CCC=O)C(C)=O + ClCl (chlorine) → CC(=O)C(CCC=O)CCCCl + Cl (hydrogen chloride): chlorination of a saturated carbon | -29.7 | -29.0
CCCC(CCC=O)C(C)=O + CO (methanol) → CCCC(CCC=O)C(C)(O)OC: addition of methanol to the carbonyl group | -5.7 | 7.7
CCCC(CCC=O)C(C)=O + C (methane) → CC (ethane) + CCC(CCC=O)C(C)=O: exchange of groups with methane | 1.6 | 0.8
CCCC(CCC=O)C(C)=O + ClCl (chlorine) → CCCC(C(C)=O)C(Cl)CC=O + Cl (hydrogen chloride): chlorination of a saturated carbon | -29.5 | -28.9
CCCC(CCC=O)C(C)=O + O (water) → CCCC(CCC(O)O)C(C)=O: hydration of the carbonyl group | -7.4 | 3.9
CCCC(CCO)C(=O)OC + ClCl (chlorine) → CCCC(CCO)C(=O)OCCl + Cl (hydrogen chloride): chlorination of a saturated carbon | -28.2 | -27.2
CCCC(CCO)C(=O)OC + ClCl (chlorine) → COC(=O)C(CCO)CC(C)Cl + Cl (hydrogen chloride): chlorination of a saturated carbon | -33.0 | -31.7
CCCC(CCO)C(=O)OC + O (water) → CCCC(CCO)C(=O)O + CO (methanol): hydrolysis of the C(=O)-O bond | 5.0 | 3.3
CCCC(CCO)C(=O)OC + C (methane) → CCCC(CC)C(=O)OC + CO (methanol): exchange of groups with methane | 5.5 | 3.0
CCCC(CCO)C(=O)OC + C (methane) → CCCCCCO + COC(C)=O (methyl acetate): exchange of groups with methane | 4.2 | 0.4
CCCC(CCO)C(=O)OC → C=CC(CCC)C(=O)OC + O (water): loss of water | 9.4 | -1.9
CCCC(CCO)C(=O)OC → CCCC(CC=O)C(=O)OC + [H][H] (hydrogen): loss of hydrogen from the alcohol | 16.2 | 7.6
CCCC(CCOC)S(C)(=O)=O + ClCl (chlorine) → CCCC(Cl)(CCOC)S(C)(=O)=O + Cl (hydrogen chloride): chlorination of a saturated carbon | -27.8 | -27.2
CCCC(CCOC)S(C)(=O)=O + ClCl (chlorine) → CCCC(CCOC)S(=O)(=O)CCl + Cl (hydrogen chloride): chlorination of a saturated carbon | -23.0 | -22.0
CCCC(CCOC)S(C)(=O)=O + C (methane) → CCCC(CC)S(C)(=O)=O + COC (dimethyl ether): exchange of groups with methane | 5.8 | 3.9
CCCC(CCOC)S(C)(=O)=O + C (methane) → CC (ethane) + CCC(CCOC)S(C)(=O)=O: exchange of groups with methane | 2.3 | 1.1
CCCC(CCS(C)(=O)=O)OC + ClCl (chlorine) → CCCC(CCS(C)(=O)=O)OCCl + Cl (hydrogen chloride): chlorination of a saturated carbon | -31.4 | -30.7
CCCC(CCS(C)(=O)=O)OC + ClCl (chlorine) → CCC(Cl)C(CCS(C)(=O)=O)OC + Cl (hydrogen chloride): chlorination of a saturated carbon | -31.7 | -30.3
CCCC(CCS(C)(=O)=O)OC + C (methane) → CC (ethane) + CCC(CCS(C)(=O)=O)OC: exchange of groups with methane | 2.3 | 1.3
CCCC(N)CCSC + OO (hydrogen peroxide) → CCCC(N)CCS(C)=O + O (water): oxidation of the sulfur atom with hydrogen peroxide | -52.4 | -50.8
CCCC(N)CCSC + ClCl (chlorine) → CSCCC(N)CC(C)Cl + Cl (hydrogen chloride): chlorination of a saturated carbon | -32.3 | -32.3
CCCC(N)CCSC + ClCl (chlorine) → CCCC(N)CC(Cl)SC + Cl (hydrogen chloride): chlorination of a saturated carbon | -30.6 | -30.4
CCCC(N)CCSC + C (methane) → CCCC (butane) + CSCCCN: exchange of groups with methane | 5.3 | 3.0
CCCC(S)CCc1ccccc1 + O[N+](=O)[O-] (nitric acid) → CCCC(S)CCc1ccccc1[N+](=O)[O-] + O (water): nitration of the aromatic ring with nitric acid | -29.3 | -27.6
CCCC(S)CCc1ccccc1 + C (methane) → CC(S)CCc1ccccc1 + CCC (propane): exchange of groups with methane | 1.9 | 0.1
CCCC(S)CCc1ccccc1 + ClCl (chlorine) → CCCC(S)(Cl)CCc1ccccc1 + Cl (hydrogen chloride): chlorination of a saturated carbon | -29.6 | -28.2
CCCC(S)CCc1ccccc1 + ClCl (chlorine) → CCC(Cl)C(S)CCc1ccccc1 + Cl (hydrogen chloride): chlorination of a saturated carbon | -32.2 | -31.0
CCCC(S)CCc1ccccc1 + ClCl (chlorine) → CCCC(S)CCc1ccc(Cl)cc1 + Cl (hydrogen chloride): chlorination of the aromatic ring | -29.2 | -28.8
CCCC(S)CCc1ccccc1 + O[N+](=O)[O-] (nitric acid) → CCCC(S)CCc1cccc([N+](=O)[O-])c1 + O (water): nitration of the aromatic ring with nitric acid | -31.4 | -29.4
CCCC(S)CCc1ccccc1 + ClCl (chlorine) → CCCC(S)CCc1cccc(Cl)c1 + Cl (hydrogen chloride): chlorination of the aromatic ring | -30.0 | -29.3